A distorted molecule: computed positions (Å), displacements from the relaxed shape (Å), forces (eV/Å, ±0.009) and work on the way back, half of force times distance (eV); atoms in the order of the SMILES, hydrogens last

O=c1cc(Oc2ccccc2)[nH]c(=O)[nH]1

O1: at (1.647, 3.296, -0.146); moved by (0.017, -0.088, 0.100); force (1.566, 12.218, 9.228); work (0.063)
C2: at (1.590, 2.417, -0.767); moved by (0.126, 0.080, 0.070); force (-3.540, -13.623, -10.444); work (1.133)
C3: at (0.621, 1.191, -0.507); moved by (-0.075, -0.018, -0.152); force (0.245, 14.281, 12.726); work (1.105)
C4: at (0.502, 0.182, -1.076); moved by (-0.106, 0.075, 0.051); force (3.898, -8.401, -10.556); work (0.791)
O5: at (0.036, -0.971, -0.882); moved by (0.086, 0.062, -0.032); force (-3.696, -3.898, 3.855); work (0.341)
C6: at (-0.596, -0.983, 0.407); moved by (0.105, 0.116, 0.025); force (-3.837, -2.849, 0.801); work (0.357)
C7: at (-0.104, -1.584, 1.535); moved by (-0.099, -0.014, 0.053); force (8.811, 0.365, -4.604); work (0.561)
C8: at (-0.641, -1.662, 2.741); moved by (0.033, 0.019, 0.044); force (-5.896, -0.944, 4.049); work (0.017)
C9: at (-2.071, -1.482, 2.853); moved by (-0.057, -0.158, 0.060); force (5.025, 2.692, -8.573); work (0.613)
C10: at (-2.672, -0.826, 1.558); moved by (0.021, 0.028, -0.116); force (-9.581, -2.785, 17.770); work (1.170)
C11: at (-2.082, -0.865, 0.548); moved by (-0.046, -0.128, 0.095); force (8.638, 4.485, -17.563); work (1.320)
N12: at (1.353, -0.011, -2.275); moved by (0.138, -0.032, 0.075); force (-4.313, -4.806, 1.431); work (0.167)
C13: at (2.003, 0.883, -2.867); moved by (0.030, -0.155, 0.032); force (0.946, 7.708, 3.790); work (0.523)
O14: at (2.604, 0.926, -3.841); moved by (0.093, -0.011, 0.137); force (2.603, -0.856, -5.239); work (0.233)
N15: at (2.034, 2.236, -2.070); moved by (-0.012, 0.085, 0.029); force (-2.146, -4.351, 0.946); work (0.158)
H16: at (0.135, 1.308, 0.654); moved by (-0.084, 0.029, 0.048); force (1.179, -0.332, -3.501); work (0.138)
H17: at (1.219, -1.828, 1.376); moved by (0.184, 0.014, -0.005); force (-4.019, 0.562, 0.761); work (0.368)
H18: at (-0.223, -2.035, 3.664); moved by (-0.078, 0.014, 0.099); force (0.874, -0.045, -0.390); work (0.054)
H19: at (-2.560, -1.483, 3.679); moved by (-0.031, -0.068, -0.060); force (-3.043, -0.226, 5.163); work (0.100)
H20: at (-3.808, -0.612, 1.734); moved by (-0.073, -0.034, -0.013); force (2.253, -0.099, -0.871); work (0.075)
H21: at (-2.548, -0.220, -0.385); moved by (-0.008, 0.154, 0.045); force (0.902, -2.059, 1.891); work (0.120)
H22: at (1.048, -0.782, -2.900); moved by (-0.084, 0.043, -0.013); force (0.489, 0.580, 0.900); work (0.014)
H23: at (2.675, 2.835, -2.410); moved by (0.081, -0.082, 0.049); force (2.642, 2.382, -1.571); work (0.029)

Sum of the work: 9.450 eV. Energy above the relaxed shape: 9.334 eV